Isomers (calculated, gas phase, 298.15 K):

C6H13FOS (±0.19 kcal/mol)

{"isomer": "CC(C)C[C@H](F)[S@](C)=O", "enthalpy_above_the_lowest_of_these_kcal_per_mol": 0.7}
{"isomer": "CC(C)C[C@H](F)[S@@](C)=O", "enthalpy_above_the_lowest_of_these_kcal_per_mol": 0.0}

C8H14O (±0.19 kcal/mol)

{"isomer": "C=C(/C=C/O)C(C)(C)C", "enthalpy_above_the_lowest_of_these_kcal_per_mol": 1.9}
{"isomer": "C=C(/C=C\\O)C(C)(C)C", "enthalpy_above_the_lowest_of_these_kcal_per_mol": 0.0}

C7H12O3 (±0.5 kcal/mol)

{"isomer": "C#CCCC(O)(O)CCO", "enthalpy_above_the_lowest_of_these_kcal_per_mol": 37.3}
{"isomer": "C[C@H](O)CC(=O)C[C@@H]1CO1", "enthalpy_above_the_lowest_of_these_kcal_per_mol": 30.7}
{"isomer": "CO/C=C(\\O)CCC(C)=O", "enthalpy_above_the_lowest_of_these_kcal_per_mol": 25.0}
{"isomer": "C=CC[C@](O)(OC)C(C)=O", "enthalpy_above_the_lowest_of_these_kcal_per_mol": 21.9}
{"isomer": "CC(=O)[C@H](C=O)CCCO", "enthalpy_above_the_lowest_of_these_kcal_per_mol": 12.8}
{"isomer": "C=C(C)COCCC(=O)O", "enthalpy_above_the_lowest_of_these_kcal_per_mol": 11.1}
{"isomer": "COC(=O)[C@H]1CCCOC1", "enthalpy_above_the_lowest_of_these_kcal_per_mol": 4.7}
{"isomer": "COC1(C(=O)O)CCCC1", "enthalpy_above_the_lowest_of_these_kcal_per_mol": 0.0}

C11H14O3 (±0.2 kcal/mol)

{"isomer": "COC[C@H]1O[C@H]1c1ccc(OC)cc1", "enthalpy_above_the_lowest_of_these_kcal_per_mol": 0.8}
{"isomer": "COC[C@H]1O[C@@H]1c1ccc(OC)cc1", "enthalpy_above_the_lowest_of_these_kcal_per_mol": 0.0}

C7H11N3 (±0.5 kcal/mol)

{"isomer": "C=C[C@H](N)N/C=C/CC#N", "enthalpy_above_the_lowest_of_these_kcal_per_mol": 38.6}
{"isomer": "C=Cc1cc(N(C)C)n[nH]1", "enthalpy_above_the_lowest_of_these_kcal_per_mol": 35.0}
{"isomer": "C=Cc1cn[nH]c1NCC", "enthalpy_above_the_lowest_of_these_kcal_per_mol": 31.3}
{"isomer": "NCc1nc(C2CC2)c[nH]1", "enthalpy_above_the_lowest_of_these_kcal_per_mol": 20.5}
{"isomer": "Cc1nccc(N(C)C)n1", "enthalpy_above_the_lowest_of_these_kcal_per_mol": 3.9}
{"isomer": "CC(C)(C)c1ncncn1", "enthalpy_above_the_lowest_of_these_kcal_per_mol": 0.0}

C7H13NO2 (±0.2 kcal/mol)

{"isomer": "OCC/C=C\\C=N/CCO", "enthalpy_above_the_lowest_of_these_kcal_per_mol": 5.3}
{"isomer": "OCC/C=C/C=N\\CCO", "enthalpy_above_the_lowest_of_these_kcal_per_mol": 2.7}
{"isomer": "OCC/C=C\\C=N\\CCO", "enthalpy_above_the_lowest_of_these_kcal_per_mol": 0.1}
{"isomer": "OCC/C=C/C=N/CCO", "enthalpy_above_the_lowest_of_these_kcal_per_mol": 0.0}

C11H23BN2O4 (±0.8 kcal/mol)

{"isomer": "CC[C@H]1CCN(B(O)O)[C@@]2(O)CCCC[C@@]12NO", "enthalpy_above_the_lowest_of_these_kcal_per_mol": 5.7}
{"isomer": "CN[C@H]1CC[C@](N)(B(O)O)C[C@H]1C[C@H](O)C(C)=O", "enthalpy_above_the_lowest_of_these_kcal_per_mol": 0.0}

C5H12N2 (±0.17 kcal/mol)

{"isomer": "NC[C@H]1CC[C@H]1N", "enthalpy_above_the_lowest_of_these_kcal_per_mol": 1.3}
{"isomer": "NC[C@H]1CC[C@@H]1N", "enthalpy_above_the_lowest_of_these_kcal_per_mol": 0.0}